Computed enthalpies of isomers (gas phase, 298.15 K)

C13H14O2 (±1 kJ/mol)

isomer	enthalpy above the lowest of these (kJ/mol)
O=C(/C=C\Cc1ccccc1)C[C@H]1CO1	9
O=C(/C=C/Cc1ccccc1)C[C@H]1CO1	0

C6H10BrNO (±0.8 kJ/mol)

isomer	enthalpy above the lowest of these (kJ/mol)
C=C(CN)CO/C=C/Br	1
C=C(CN)CO/C=C\Br	0

C13H18O3 (±3 kJ/mol)

isomer	enthalpy above the lowest of these (kJ/mol)
COC[C@H](C)OC(=O)Cc1ccc(C)cc1	56
COCC[C@H](CC=O)c1ccc(OC)cc1	170
CC(C)COC(=O)OCCc1ccccc1	0

C5H9ClO2 (±0.8 kJ/mol)

isomer	enthalpy above the lowest of these (kJ/mol)
COC/C=C(/O)CCl	18
COC/C=C(\O)CCl	0